## Conformers of C1CC[C@H]2SCS[C@H]3NCC[C@@]23SC1 (computed, isolated molecules, atoms numbered as in the SMILES, hydrogens last, from a machine-learned potential, ±0.1 kcal/mol)

conformer: shape | relative energy (kcal/mol)
1: differs in other angles | 0.00
2: differs in other angles | 0.93
3: C3 on C4 equatorial; N9 on C8 equatorial; C11 on C12 axial; S13 on C12 equatorial | 1.86
4: differs in other angles | 2.28
5: differs in other angles | 4.98